# Electron affinities of radicals (calculated, isolated molecules, 298.15 K, ±2 kJ/mol)

radical	anion	electron affinity (kJ/mol)
C=CC1=CC(C2CC2)=N[N]1	C=Cc1cc(C2CC2)n[n-]1	259
[C]#Cc1cccc(C(=O)NCC#N)c1	[C-]#Cc1cccc(C(=O)NCC#N)c1	348
C#Cc1cccc(C(=O)[N]CC#N)c1	C#Cc1cccc(C(=O)[N-]CC#N)c1	361
C#Cc1cccc(C(=O)N[CH]C#N)c1	C#Cc1cccc(C(=O)N[CH-]C#N)c1	175
[CH2]C(=O)SCC#CC	[CH2-]C(=O)SCC#CC	216
[CH2]C(=O)ON1CCC(C(C)(C)C)C1	[CH2-]C(=O)ON1CCC(C(C)(C)C)C1	172